Conformers, computed (isolated molecules, atoms numbered as in the SMILES, hydrogens last, ±0.1 kcal/mol)

CC(C)c1cc2c(c(C(N)=O)n1)CCCC2:

| conformer | shape | relative energy (kcal/mol) |
| --- | --- | --- |
| 1 | C1-C2-C4-C5 118°; C7-C8-C9-N10 169°; C8-C9-N10-H25 172° | 0.00 |
| 2 | C1-C2-C4-C5 64°; C7-C8-C9-N10 167°; C8-C9-N10-H25 171° | 0.68 |

CC(C)c1cc2ccccc2c(N(C)C)c1C(=O)O:

| conformer | shape | relative energy (kcal/mol) |
| --- | --- | --- |
| 1 | C1-C2-C4-C5 27°; C11-C12-N13-C14 82°; C12-C16-C17-O18 66°; C16-C17-O19-H38 -179° | 0.00 |
| 2 | C1-C2-C4-C5 -84°; C11-C12-N13-C14 78°; C12-C16-C17-O18 151°; C16-C17-O19-H38 16° | 0.36 |
| 3 | C1-C2-C4-C5 -60°; C11-C12-N13-C14 -80°; C12-C16-C17-O18 115°; C16-C17-O19-H38 -180° | 0.46 |
| 4 | C1-C2-C4-C5 -44°; C11-C12-N13-C14 73°; C12-C16-C17-O18 91°; C16-C17-O19-H38 179° | 0.56 |
| 5 | C1-C2-C4-C5 -132°; C11-C12-N13-C14 -80°; C12-C16-C17-O18 -144°; C16-C17-O19-H38 -20° | 3.30 |

CC(C)c1cc2n[nH]nc2c(CNc2ccns2)c1Cl:

| conformer | shape | relative energy (kcal/mol) |
| --- | --- | --- |
| 1 | C1-C2-C4-C5 -99°; C10-C11-C12-N13 -48°; C11-C12-N13-C14 -63°; C12-N13-C14-C15 -22° | 0.00 |
| 2 | C1-C2-C4-C5 -25°; C10-C11-C12-N13 46°; C11-C12-N13-C14 65°; C12-N13-C14-C15 -158° | 0.35 |
| 3 | C1-C2-C4-C5 -25°; C10-C11-C12-N13 114°; C11-C12-N13-C14 -64°; C12-N13-C14-C15 -25° | 0.56 |
| 4 | C1-C2-C4-C5 -98°; C10-C11-C12-N13 -117°; C11-C12-N13-C14 63°; C12-N13-C14-C15 -157° | 1.23 |

CC(C)c1cc2ncncc2cn1:

| conformer | shape | relative energy (kcal/mol) |
| --- | --- | --- |
| 1 | C1-C2-C4-C5 -118° | 0.00 |
| 2 | C1-C2-C4-C5 -61° | 1.26 |